Relaxed molecules, calculated positions (Å). Atoms in the order of the SMILES, hydrogens last

## C/N=C(\C)C(=O)OC

Bonds of each atom but hydrogen, with their lengths:
C1: N2 1.453, H9 1.092, H10 1.091, H11 1.086
N2: C1 1.453, C3 1.272
C3: N2 1.272, C4 1.502, C5 1.509
C4: C3 1.502, H12 1.084, H13 1.089, H14 1.090
C5: C3 1.509, O6 1.208, O7 1.329
O6: C5 1.208
O7: C5 1.329, C8 1.432
C8: O7 1.432, H15 1.087, H16 1.084, H17 1.088

N2=C3 E: C1 and C5 on opposite sides

atom x y z
C1 1.488 -1.602 1.465
N2 0.771 -1.067 0.320
C3 0.154 0.033 0.486
C4 0.098 0.835 1.755
C5 -0.591 0.608 -0.693
O6 -1.163 1.671 -0.645
O7 -0.550 -0.166 -1.773
C8 -1.250 0.370 -2.901
H9 0.793 -1.868 2.264
H10 2.200 -0.881 1.869
H11 2.026 -2.495 1.162
H12 -0.519 1.717 1.624
H13 -0.306 0.228 2.564
H14 1.102 1.142 2.049
H15 -2.301 0.510 -2.662
H16 -1.128 -0.362 -3.691
H17 -0.822 1.327 -3.191

## [N-]=[N+]=NCCF

Bonds of each atom but hydrogen, with their lengths:
N1: N2 1.133
N2: N1 1.133, N3 1.237
N3: N2 1.237, C4 1.467
C4: N3 1.467, C5 1.507, H7 1.092, H8 1.088
C5: C4 1.507, F6 1.388, H9 1.088, H10 1.090
F6: C5 1.388

atom x y z
N1 1.599 1.613 -1.785
N2 1.316 0.667 -1.230
N3 1.157 -0.414 -0.650
C4 -0.226 -0.685 -0.243
C5 -0.590 0.030 1.033
F6 -0.597 1.398 0.801
H7 -0.930 -0.417 -1.033
H8 -0.288 -1.758 -0.076
H9 0.141 -0.171 1.813
H10 -1.586 -0.261 1.368

## C=CCC(=N)Cc1ccc(Cl)cc1

Bonds of each atom but hydrogen, with their lengths:
C1: C2 1.332, H14 1.083, H15 1.079
C2: C1 1.332, C3 1.494, H16 1.085
C3: C2 1.494, C4 1.516, H17 1.094, H18 1.094
C4: C3 1.516, N5 1.273, C6 1.509
N5: C4 1.273, H19 1.020
C6: C4 1.509, C7 1.510, H20 1.089, H21 1.092
C7: C6 1.510, C8 1.395, C13 1.393
C8: C7 1.395, C9 1.388, H22 1.083
C9: C8 1.388, C10 1.389, H23 1.080
C10: C9 1.389, Cl11 1.732, C12 1.387
Cl11: C10 1.732
C12: C10 1.387, C13 1.391, H24 1.079
C13: C7 1.393, C12 1.391, H25 1.082

atom x y z
C1 3.035 -1.325 -2.511
C2 2.329 -0.727 -1.553
C3 0.917 -1.073 -1.207
C4 -0.083 0.005 -1.576
N5 0.128 0.964 -2.386
C6 -1.427 -0.093 -0.898
C7 -1.324 0.296 0.557
C8 -0.950 1.595 0.902
C9 -0.828 1.974 2.232
C10 -1.082 1.040 3.228
Cl11 -0.932 1.504 4.890
C12 -1.455 -0.258 2.914
C13 -1.572 -0.621 1.576
H14 2.610 -2.129 -3.099
H15 4.051 -1.033 -2.729
H16 2.780 0.079 -0.984
H17 0.827 -1.264 -0.134
H18 0.618 -1.995 -1.714
H19 1.078 0.911 -2.754
H20 -2.113 0.570 -1.423
H21 -1.803 -1.115 -0.974
H22 -0.748 2.314 0.118
H23 -0.541 2.980 2.500
H24 -1.649 -0.969 3.702
H25 -1.865 -1.632 1.325

## C[Si](C)(C)c1cc(S)[nH]n1

Bonds of each atom but hydrogen, with their lengths:
C1: Si2 1.868, H11 1.091, H12 1.090, H13 1.092
Si2: C1 1.868, C3 1.868, C4 1.861, C5 1.870
C3: Si2 1.868, H14 1.092, H15 1.091, H16 1.091
C4: Si2 1.861, H17 1.090, H18 1.090, H19 1.090
C5: Si2 1.870, C6 1.417, N10 1.344
C6: C5 1.417, C7 1.378, H20 1.076
C7: C6 1.378, S8 1.750, N9 1.357
S8: C7 1.750, H21 1.340
N9: C7 1.357, N10 1.337, H22 1.004
N10: C5 1.344, N9 1.337

atom x y z
C1 1.078 1.222 -1.789
Si2 0.346 1.113 -0.074
C3 -1.210 2.142 0.016
C4 1.564 1.663 1.221
C5 -0.085 -0.679 0.243
C6 -0.426 -1.709 -0.668
C7 -0.676 -2.821 0.106
S8 -1.081 -4.473 -0.307
N9 -0.477 -2.433 1.391
N10 -0.121 -1.149 1.502
H11 0.368 0.880 -2.544
H12 1.977 0.612 -1.872
H13 1.346 2.252 -2.032
H14 -0.995 3.196 -0.171
H15 -1.941 1.812 -0.723
H16 -1.669 2.060 1.002
H17 1.152 1.502 2.217
H18 1.803 2.721 1.114
H19 2.492 1.095 1.150
H20 -0.480 -1.659 -1.741
H21 -2.412 -4.333 -0.248
H22 -0.551 -3.012 2.208

## C#CCC(=O)/N=C/c1ccc(N)cc1

Bonds of each atom but hydrogen, with their lengths:
C1: C2 1.204, H15 1.062
C2: C1 1.204, C3 1.459
C3: C2 1.459, C4 1.518, H16 1.087, H17 1.092
C4: C3 1.518, O5 1.209, N6 1.405
O5: C4 1.209
N6: C4 1.405, C7 1.281
C7: N6 1.281, C8 1.452, H18 1.093
C8: C7 1.452, C9 1.396, C14 1.400
C9: C8 1.396, C10 1.385, H19 1.082
C10: C9 1.385, C11 1.397, H20 1.081
C11: C10 1.397, N12 1.385, C13 1.404
N12: C11 1.385, H21 1.005, H22 1.005
C13: C11 1.404, C14 1.380, H23 1.082
C14: C8 1.400, C13 1.380, H24 1.081

N6=C7 E: C4 and C8 on opposite sides

atom x y z
C1 -0.033 -4.053 1.837
C2 -1.128 -3.588 1.654
C3 -2.452 -3.027 1.405
C4 -2.446 -2.013 0.275
O5 -3.224 -2.072 -0.648
N6 -1.518 -0.974 0.461
C7 -0.907 -0.577 -0.593
C8 0.035 0.528 -0.589
C9 0.635 0.921 -1.787
C10 1.525 1.982 -1.824
C11 1.841 2.672 -0.651
N12 2.774 3.695 -0.664
C13 1.247 2.273 0.557
C14 0.357 1.219 0.585
H15 0.933 -4.461 2.006
H16 -3.165 -3.808 1.154
H17 -2.802 -2.513 2.303
H18 -1.077 -1.076 -1.550
H19 0.393 0.394 -2.700
H20 1.983 2.277 -2.758
H21 2.916 4.144 -1.552
H22 2.714 4.350 0.096
H23 1.498 2.797 1.470
H24 -0.101 0.908 1.514

## O=C[C@H]1CO[C@@H](ON=O)C1

Bonds of each atom but hydrogen, with their lengths:
O1: C2 1.206
C2: O1 1.206, C3 1.505, H11 1.107
C3: C2 1.505, C4 1.544, C10 1.544, H12 1.087
C4: C3 1.544, O5 1.428, H13 1.086, H14 1.094
O5: C4 1.428, C6 1.389
C6: O5 1.389, O7 1.431, C10 1.518, H15 1.087
O7: C6 1.431, N8 1.439
N8: O7 1.439, O9 1.165
O9: N8 1.165
C10: C3 1.544, C6 1.518, H16 1.087, H17 1.088

C6 [C@@H]: H15, O7, C10 clockwise seen from O5

atom x y z
O1 -2.261 -0.073 -2.357
C2 -1.584 -0.171 -1.364
C3 -0.254 0.508 -1.175
C4 -0.293 1.452 0.046
O5 0.837 1.121 0.854
C6 1.086 -0.234 0.677
O7 0.147 -1.027 1.409
N8 0.603 -1.147 2.769
O9 -0.187 -1.704 3.420
C10 0.846 -0.507 -0.797
H11 -1.916 -0.786 -0.506
H12 -0.011 1.042 -2.090
H13 -0.208 2.500 -0.225
H14 -1.210 1.306 0.624
H15 2.087 -0.444 1.044
H16 1.756 -0.296 -1.352
H17 0.560 -1.541 -0.976